Distorted molecules, computed forces (kcal/mol/Å, ±0.2) and positions (Å). Atoms in the order of the SMILES, hydrogens last

COC(=O)CC(=O)[C@H](O)[S@@](C)=O

Energy above the relaxed shape: 22.8 kcal/mol

atom,Fx (kcal/mol/Å),Fy (kcal/mol/Å),Fz (kcal/mol/Å),x (Å),y (Å),z (Å)
C1,51.8,39.4,-72.7,2.604,1.082,-2.599
O2,-48.5,-3.0,30.9,2.224,1.419,-1.325
C3,46.7,42.2,72.4,0.949,1.001,-1.057
O4,-40.9,-36.8,-59.3,0.256,0.427,-1.793
C5,-29.0,82.2,-28.3,0.591,1.334,0.385
C6,7.0,30.8,-23.7,-0.884,1.147,0.701
O7,14.4,-34.3,3.9,-1.624,2.117,0.881
C8,-18.8,-9.9,40.4,-1.426,-0.240,0.621
O9,15.7,24.8,-4.4,-2.820,-0.236,0.789
S10,-53.6,13.4,-27.7,-0.728,-1.187,2.164
C11,-1.7,50.5,-84.0,-1.450,-2.747,1.615
O12,58.1,-7.6,0.6,0.690,-1.263,1.921
H13,-28.8,-10.0,-7.2,3.655,1.507,-2.655
H14,20.8,-20.4,39.7,1.974,1.563,-3.455
H15,-9.1,-12.9,0.1,2.715,0.027,-2.759
H16,-7.6,-33.8,-9.2,0.842,2.431,0.595
H17,36.3,-41.3,41.7,1.205,0.772,0.973
H18,-1.5,-2.8,-0.2,-1.061,-0.762,-0.259
H19,-12.4,-17.3,-3.6,-2.950,0.723,0.998
H20,-21.4,8.6,40.2,-0.945,-3.022,0.608
H21,6.4,-4.1,-2.4,-2.531,-2.590,1.530
H22,16.2,-57.7,52.9,-1.216,-3.383,2.359

Bond to hydrogen, length, relaxed length, force on H away from its neighbour:
C1–H13 1.135 1.084 -30.1
C1–H14 1.167 1.085 -48.8
C1–H15 1.073 1.085 11.7
C5–H16 1.145 1.086 -35.7
C5–H17 1.019 1.095 68.7
C8–H18 1.086 1.091 1.0
O9–H19 0.990 0.969 -15.9
C11–H20 1.160 1.089 -46.3
C11–H21 1.096 1.088 -6.7
C11–H22 1.006 1.086 79.3

C=C/C=C\C(=O)[SiH3]

Energy above the relaxed shape: 27.1 kcal/mol

atom,Fx (kcal/mol/Å),Fy (kcal/mol/Å),Fz (kcal/mol/Å),x (Å),y (Å),z (Å)
C1,80.6,-1.3,-54.5,-3.195,0.776,0.154
C2,71.8,-19.6,-23.1,-1.918,0.588,-0.132
C3,-131.6,46.2,-29.5,-0.924,0.082,0.893
C4,126.2,-31.1,29.7,0.304,-0.190,0.705
C5,-40.0,-1.7,-66.0,1.128,-0.111,-0.505
O6,29.4,-8.5,60.2,0.645,0.157,-1.654
Si7,48.9,19.1,-43.9,2.922,-0.694,-0.469
H8,-58.8,23.6,-45.4,-3.724,1.091,-0.641
H9,-49.0,-14.4,101.9,-3.488,0.620,1.073
H10,-19.0,-1.8,38.0,-1.488,0.717,-1.182
H11,-2.5,-6.2,19.7,-1.368,0.006,1.856
H12,-16.6,9.6,-27.9,0.895,-0.532,1.616
H13,-10.4,16.7,15.1,3.167,-1.845,-1.458
H14,-26.3,-31.6,17.9,3.841,0.519,-1.027
H15,-2.7,0.8,7.6,3.436,-1.128,0.828

Bond to hydrogen, length, relaxed length, force on H away from its neighbour:
C1–H8 1.006 1.079 74.2
C1–H9 0.977 1.083 112.8
C2–H10 1.142 1.079 -42.3
C3–H11 1.063 1.086 19.3
C4–H12 1.138 1.084 -33.8
Si7–H13 1.537 1.473 -23.9
Si7–H14 1.621 1.473 -44.7
Si7–H15 1.461 1.478 5.6

CS(=O)(=O)[C@H]1CC[C@H](CCO)C1

Energy above the relaxed shape: 39.3 kcal/mol

atom,Fx (kcal/mol/Å),Fy (kcal/mol/Å),Fz (kcal/mol/Å),x (Å),y (Å),z (Å)
C1,-85.4,68.9,-73.9,3.547,-0.705,-1.250
S2,-22.1,-191.1,72.8,2.361,0.354,-0.343
O3,35.4,134.6,-14.1,2.735,1.652,-0.485
O4,8.5,34.2,-61.0,2.225,-0.262,1.019
C5,-16.2,39.0,2.3,0.816,0.043,-1.133
C6,0.8,-5.3,-69.6,0.366,-1.408,-1.094
C7,-110.7,31.4,-34.0,-0.990,-1.388,-0.549
C8,68.0,2.6,32.4,-1.111,-0.223,0.405
C9,4.7,8.8,26.7,-2.430,0.248,0.909
C10,-21.7,-96.9,69.6,-2.347,1.455,1.879
O11,-45.3,16.3,-23.3,-1.643,1.088,3.143
C12,-19.7,3.4,-21.9,-0.268,0.873,-0.318
H13,0.1,-13.5,36.0,3.519,-0.301,-2.333
H14,73.7,4.1,36.5,4.451,-0.463,-0.888
H15,-3.2,-43.7,9.3,3.188,-1.676,-1.274
H16,3.4,-8.1,-0.6,0.879,0.503,-2.122
H17,7.9,19.6,35.7,0.358,-1.918,-2.129
H18,28.3,-23.1,23.2,0.973,-1.951,-0.446
H19,4.6,-10.6,10.5,-1.386,-2.322,-0.192
H20,37.9,-18.9,14.9,-1.811,-1.070,-1.338
H21,-11.1,11.3,-7.7,-0.470,-0.545,1.272
H22,2.5,-6.4,17.5,-3.028,-0.563,1.297
H23,-25.9,21.5,-45.3,-3.009,0.550,0.105
H24,-0.3,-4.3,-4.9,-3.333,1.747,2.242
H25,40.2,64.5,-39.1,-1.911,2.271,1.493
H26,28.0,-6.1,-9.0,-0.756,0.870,2.933
H27,6.2,-10.8,-0.5,0.119,1.659,0.340
H28,11.6,-21.4,17.3,-0.893,1.461,-1.067

Bond to hydrogen, length, relaxed length, force on H away from its neighbour:
C1–H13 1.156 1.086 -38.4
C1–H14 1.003 1.086 80.6
C1–H15 1.036 1.086 41.9
C5–H16 1.093 1.090 -2.7
C6–H17 1.154 1.088 -40.7
C6–H18 1.041 1.091 43.0
C7–H19 1.075 1.089 11.0
C7–H20 1.182 1.094 -41.3
C8–H21 1.125 1.094 -15.5
C9–H22 1.080 1.093 9.7
C9–H23 1.036 1.095 55.9
C10–H24 1.091 1.089 -2.5
C10–H25 1.002 1.094 85.0
O11–H26 0.937 0.959 29.9
C12–H27 1.096 1.090 -5.9
C12–H28 1.139 1.091 -28.8